Bond dissociation enthalpy by substituent, calculated (isolated molecules, 298.15 K, ±0.03 eV)

{"substituent": "methyl", "molecule": "CSC(C)NC(=O)c1ccccc1", "product": "CSC(C)NC(=O)c1[c]cccc1 + [H]", "bond_dissociation_enthalpy_ev": 4.795}
{"substituent": "cyclopropyl", "molecule": "CSC(NC(=O)c1ccccc1)C1CC1", "product": "CSC(NC(=O)c1[c]cccc1)C1CC1 + [H]", "bond_dissociation_enthalpy_ev": 4.796}
{"substituent": "aminomethyl", "molecule": "CSC(CN)NC(=O)c1ccccc1", "product": "CSC(CN)NC(=O)c1[c]cccc1 + [H]", "bond_dissociation_enthalpy_ev": 4.797}
{"substituent": "isopropyl", "molecule": "CSC(NC(=O)c1ccccc1)C(C)C", "product": "CSC(NC(=O)c1[c]cccc1)C(C)C + [H]", "bond_dissociation_enthalpy_ev": 4.800}
{"substituent": "H", "molecule": "CSCNC(=O)c1ccccc1", "product": "CSCNC(=O)c1[c]cccc1 + [H]", "bond_dissociation_enthalpy_ev": 4.800}
{"substituent": "vinyl", "molecule": "C=CC(NC(=O)c1ccccc1)SC", "product": "C=CC(NC(=O)c1[c]cccc1)SC + [H]", "bond_dissociation_enthalpy_ev": 4.801}
{"substituent": "tert-butyl", "molecule": "CSC(NC(=O)c1ccccc1)C(C)(C)C", "product": "CSC(NC(=O)c1[c]cccc1)C(C)(C)C + [H]", "bond_dissociation_enthalpy_ev": 4.801}
{"substituent": "methoxy", "molecule": "COC(NC(=O)c1ccccc1)SC", "product": "COC(NC(=O)c1[c]cccc1)SC + [H]", "bond_dissociation_enthalpy_ev": 4.803}
{"substituent": "phenyl", "molecule": "CSC(NC(=O)c1ccccc1)c1ccccc1", "product": "CSC(NC(=O)c1[c]cccc1)c1ccccc1 + [H]", "bond_dissociation_enthalpy_ev": 4.804}
{"substituent": "methylthio", "molecule": "CSC(NC(=O)c1ccccc1)SC", "product": "CSC(NC(=O)c1[c]cccc1)SC + [H]", "bond_dissociation_enthalpy_ev": 4.807}
{"substituent": "ethynyl", "molecule": "C#CC(NC(=O)c1ccccc1)SC", "product": "C#CC(NC(=O)c1[c]cccc1)SC + [H]", "bond_dissociation_enthalpy_ev": 4.807}
{"substituent": "mercapto", "molecule": "CSC(S)NC(=O)c1ccccc1", "product": "CSC(S)NC(=O)c1[c]cccc1 + [H]", "bond_dissociation_enthalpy_ev": 4.809}
{"substituent": "chloro", "molecule": "CSC(Cl)NC(=O)c1ccccc1", "product": "CSC(Cl)NC(=O)c1[c]cccc1 + [H]", "bond_dissociation_enthalpy_ev": 4.810}
{"substituent": "fluoro", "molecule": "CSC(F)NC(=O)c1ccccc1", "product": "CSC(F)NC(=O)c1[c]cccc1 + [H]", "bond_dissociation_enthalpy_ev": 4.810}
{"substituent": "hydroxymethyl", "molecule": "CSC(CO)NC(=O)c1ccccc1", "product": "CSC(CO)NC(=O)c1[c]cccc1 + [H]", "bond_dissociation_enthalpy_ev": 4.811}
{"substituent": "amino", "molecule": "CSC(N)NC(=O)c1ccccc1", "product": "CSC(N)NC(=O)c1[c]cccc1 + [H]", "bond_dissociation_enthalpy_ev": 4.812}
{"substituent": "hydroxy", "molecule": "CSC(O)NC(=O)c1ccccc1", "product": "CSC(O)NC(=O)c1[c]cccc1 + [H]", "bond_dissociation_enthalpy_ev": 4.812}
{"substituent": "bromo", "molecule": "CSC(Br)NC(=O)c1ccccc1", "product": "CSC(Br)NC(=O)c1[c]cccc1 + [H]", "bond_dissociation_enthalpy_ev": 4.813}
{"substituent": "dimethylamino", "molecule": "CSC(NC(=O)c1ccccc1)N(C)C", "product": "CSC(NC(=O)c1[c]cccc1)N(C)C + [H]", "bond_dissociation_enthalpy_ev": 4.814}
{"substituent": "trifluoromethyl", "molecule": "CSC(NC(=O)c1ccccc1)C(F)(F)F", "product": "CSC(NC(=O)c1[c]cccc1)C(F)(F)F + [H]", "bond_dissociation_enthalpy_ev": 4.814}
{"substituent": "formyl", "molecule": "CSC(C=O)NC(=O)c1ccccc1", "product": "CSC(C=O)NC(=O)c1[c]cccc1 + [H]", "bond_dissociation_enthalpy_ev": 4.815}
{"substituent": "acetyl", "molecule": "CSC(NC(=O)c1ccccc1)C(C)=O", "product": "CSC(NC(=O)c1[c]cccc1)C(C)=O + [H]", "bond_dissociation_enthalpy_ev": 4.815}
{"substituent": "methylsulfonyl", "molecule": "CSC(NC(=O)c1ccccc1)S(C)(=O)=O", "product": "CSC(NC(=O)c1[c]cccc1)S(C)(=O)=O + [H]", "bond_dissociation_enthalpy_ev": 4.817}
{"substituent": "carboxy", "molecule": "CSC(NC(=O)c1ccccc1)C(=O)O", "product": "CSC(NC(=O)c1[c]cccc1)C(=O)O + [H]", "bond_dissociation_enthalpy_ev": 4.820}
{"substituent": "ethyl", "molecule": "CCC(NC(=O)c1ccccc1)SC", "product": "CCC(NC(=O)c1[c]cccc1)SC + [H]", "bond_dissociation_enthalpy_ev": 4.822}
{"substituent": "methoxycarbonyl", "molecule": "COC(=O)C(NC(=O)c1ccccc1)SC", "product": "COC(=O)C(NC(=O)c1[c]cccc1)SC + [H]", "bond_dissociation_enthalpy_ev": 4.822}
{"substituent": "acetamido", "molecule": "CSC(NC(C)=O)NC(=O)c1ccccc1", "product": "CSC(NC(C)=O)NC(=O)c1[c]cccc1 + [H]", "bond_dissociation_enthalpy_ev": 4.827}
{"substituent": "cyano", "molecule": "CSC(C#N)NC(=O)c1ccccc1", "product": "CSC(C#N)NC(=O)c1[c]cccc1 + [H]", "bond_dissociation_enthalpy_ev": 4.828}
{"substituent": "acetoxy", "molecule": "CSC(NC(=O)c1ccccc1)OC(C)=O", "product": "CSC(NC(=O)c1[c]cccc1)OC(C)=O + [H]", "bond_dissociation_enthalpy_ev": 4.828}
{"substituent": "carbamoyl", "molecule": "CSC(NC(=O)c1ccccc1)C(N)=O", "product": "CSC(NC(=O)c1[c]cccc1)C(N)=O + [H]", "bond_dissociation_enthalpy_ev": 4.829}
{"substituent": "nitro", "molecule": "CSC(NC(=O)c1ccccc1)[N+](=O)[O-]", "product": "CSC(NC(=O)c1[c]cccc1)[N+](=O)[O-] + [H]", "bond_dissociation_enthalpy_ev": 4.851}